## Conformers of CC(=O)C[C@@H](N=O)c1ccc(C(F)(F)F)cc1 (computed, gas phase, atoms numbered as in the SMILES, hydrogens last, ±0.4 kJ/mol)

conformer,shape,ΔE (kJ/mol)
1,C1-C2-C4-C5 -152°; C2-C4-C5-N6 67°; C4-C5-N6-O7 -1°; C4-C5-C8-C9 116°; C10-C11-C12-F13 31°,0.0
2,C1-C2-C4-C5 -152°; C2-C4-C5-N6 66°; C4-C5-N6-O7 0°; C4-C5-C8-C9 114°; C10-C11-C12-F13 114°,0.0
3,C1-C2-C4-C5 160°; C2-C4-C5-N6 164°; C4-C5-N6-O7 3°; C4-C5-C8-C9 -73°; C10-C11-C12-F13 -153°,2.0
4,C1-C2-C4-C5 160°; C2-C4-C5-N6 164°; C4-C5-N6-O7 2°; C4-C5-C8-C9 106°; C10-C11-C12-F13 93°,2.1
5,C1-C2-C4-C5 163°; C2-C4-C5-N6 172°; C4-C5-N6-O7 -104°; C4-C5-C8-C9 -69°; C10-C11-C12-F13 146°,3.1